# Conformers (calculated, isolated molecules, atoms numbered as in the SMILES, hydrogens last, ±0.004 eV)

## O=C[C@H](/C=C\OC(F)(F)F)c1ccco1

conformer: shape, energy above the lowest (eV)
- 1: O1-C2-C3-C4 -2°; C2-C3-C4-C5 145°; C4-C5-O6-C7 -173°; C5-O6-C7-F8 -61°; C2-C3-C11-C12 -117°, 0.000
- 2: O1-C2-C3-C4 -3°; C2-C3-C4-C5 128°; C4-C5-O6-C7 -177°; C5-O6-C7-F8 179°; C2-C3-C11-C12 -114°, 0.003
- 3: O1-C2-C3-C4 -4°; C2-C3-C4-C5 165°; C4-C5-O6-C7 164°; C5-O6-C7-F8 61°; C2-C3-C11-C12 111°, 0.007
- 4: O1-C2-C3-C4 -4°; C2-C3-C4-C5 156°; C4-C5-O6-C7 -176°; C5-O6-C7-F8 180°; C2-C3-C11-C12 113°, 0.008
- 5: O1-C2-C3-C4 8°; C2-C3-C4-C5 132°; C4-C5-O6-C7 -168°; C5-O6-C7-F8 -61°; C2-C3-C11-C12 31°, 0.022

## Cl[C@H]1C[C@@H]2NCO[C@@H]2CS1

- 1: differs in other angles, 0.000
- 2: Cl1 on C2 axial; N5 on C4 equatorial; O7 on C8 axial, 0.100
- 3: differs in other angles, 0.114
- 4: differs in other angles, 0.125

## O=C([C@H](F)Oc1nnns1)n1nnnc1[C@@H](O)Cl

- 1: O1-C2-C3-F4 6°; C2-C3-O5-C6 -155°; C3-O5-C6-N7 -1°; O1-C2-N11-N12 -170°; N14-C15-C16-O17 128°; hydrogen bond O17-H···O1 1.92 Å, 0.000
- 2: O1-C2-C3-F4 97°; C2-C3-O5-C6 -71°; C3-O5-C6-N7 0°; O1-C2-N11-N12 175°; N14-C15-C16-O17 -20°, 0.022
- 3: O1-C2-C3-F4 -13°; C2-C3-O5-C6 45°; C3-O5-C6-N7 -8°; O1-C2-N11-N12 -162°; N14-C15-C16-O17 126°; hydrogen bond O17-H···O1 1.91 Å, 0.037
- 4: O1-C2-C3-F4 -119°; C2-C3-O5-C6 -158°; C3-O5-C6-N7 4°; O1-C2-N11-N12 175°; N14-C15-C16-O17 -20°, 0.117
- 5: O1-C2-C3-F4 -95°; C2-C3-O5-C6 -55°; C3-O5-C6-N7 2°; O1-C2-N11-N12 168°; N14-C15-C16-O17 -19°, 0.124

## CCc1scnc1O

- 1: C1-C2-C3-S4 -92°; N6-C7-O8-H15 -2°, 0.000
- 2: C1-C2-C3-S4 -90°; N6-C7-O8-H15 -179°, 0.161

## CC(C)(C)[C@H]1C=CCC[C@H]1C(F)(F)F

- 1: C1-C2-C5-C6 -178°; C9-C10-C11-F12 81°, 0.000
- 2: C1-C2-C5-C6 161°; C9-C10-C11-F12 54°, 0.006

## CC(C)COS(=O)(=O)c1ccccc1

- 1: C1-C2-C4-O5 -175°; C2-C4-O5-S6 -166°; C4-O5-S6-O7 -173°; O5-S6-C9-C10 -109°, 0.000
- 2: C1-C2-C4-O5 -63°; C2-C4-O5-S6 169°; C4-O5-S6-O7 -173°; O5-S6-C9-C10 78°, 0.008
- 3: C1-C2-C4-O5 63°; C2-C4-O5-S6 -166°; C4-O5-S6-O7 -173°; O5-S6-C9-C10 70°, 0.009
- 4: C1-C2-C4-O5 59°; C2-C4-O5-S6 96°; C4-O5-S6-O7 -170°; O5-S6-C9-C10 -107°, 0.025